Tautomers, computed (isolated molecules, 298.15 K, ±0.5 kcal/mol)

tautomer A	tautomer B	ΔH (A to B) (kcal/mol)	ΔG (A to B) (kcal/mol)
O=C(C=CC(O)C(F)F)CF	OC(C=CC(O)C(F)F)=CF	7.3	7.7